Computed bonds broken and formed (isolated molecules, 298.15 K, bond dissociation enthalpies in kJ/mol, machine-learned potential, ±1.9 kJ/mol):

O=Cc1nnco1 + methane (C) -> acetaldehyde (CC=O) + c1nnco1; broken C-C in O=Cc1nnco1 431.5, C-H in methane (C) 438.0; formed C-C in acetaldehyde (CC=O) 353.0, C-H in c1nnco1 507.6; ΔH 869.5 - 860.6 = 8.9 kJ/mol